Calculated isomers (isolated molecules, 298.15 K)

**C12H25N (±2 kJ/mol)**

isomer: ΔH relative to the lowest isomer listed (kJ/mol)
- CC(C)[C@@H]1CCC[C@H](C(C)(C)C)N1: 0.0
- CN(C)[C@@H]1CCC[C@H](C(C)(C)C)C1: 47.0
- CN(C)[C@H]1CC[C@H](C(C)(C)C)CC1: 47.5
- CN(C)[C@@H]1CCCC[C@H]1C(C)(C)C: 57.8

**C3H11NO2Si (±1.4 kJ/mol)**

- NC[SiH2]OCCO: 0.0
- CO[C@@](N)(O)C[SiH3]: 87.2
- NCCC(O)(O)[SiH3]: 93.4
- N[C@@](O)([SiH3])CCO: 109.1
- COC[C@@](N)(O)[SiH3]: 148.3
- NCOCOC[SiH3]: 173.1

**C13H16ClNO4 (±1.2 kJ/mol)**

- O=Cc1ccc2c(c1Cl)CC[C@@H]([C@H](CCO)NO)O2: 0.0
- O=Cc1ccc2c(c1Cl)CC[C@@H]([C@@H](CCO)NO)O2: 14.4

**C12H16O (±1 kJ/mol)**

- C=C[C@@H](C#CC)C[C@H](C=C)[C@H]1CO1: 0.0
- C=C[C@@H](C#CC)C[C@H](C=C)[C@@H]1CO1: 1.4
- C=C[C@@H](C#CC)C[C@@H](C=C)[C@H]1CO1: 1.9
- C=C[C@@H](C#CC)C[C@@H](C=C)[C@@H]1CO1: 4.7

**C4H6F2N2 (±1.5 kJ/mol)**

- N#C[C@@H](N)CC(F)F: 0.0
- N#C[C@@H](CN)C(F)F: 6.2
- N#C[C@@](N)(F)CCF: 13.5
- N/C=C\C=N\C(F)F: 19.2
- N#CC(N)(CF)CF: 45.0
- FC(F)C1=NNCC1: 79.5

**C7H5F3O2 (±2 kJ/mol)**

- C#CC(=O)/C=C/[C@@H](O)C(F)(F)F: 0.0
- CC#CCC(=C=O)OC(F)(F)F: 44.3

**C11H16O2 (±1 kJ/mol)**

- C=CO[C@@H](/C=C/C1CCC1)[C@H]1CO1: 0.0
- C=CO[C@@H](/C=C/C1CCC1)[C@@H]1CO1: 0.6
- C=CO[C@@H](/C=C\C1CCC1)[C@@H]1CO1: 1.9
- C=CO[C@@H](/C=C\C1CCC1)[C@H]1CO1: 7.3

**C11H12F2N2O4 (±1.2 kJ/mol)**

- O=Cc1nc(C(=O)C(F)F)cn1[C@@H](O)[C@H]1CCOC1: 0.0
- O=Cc1nc(C(=O)C(F)F)cn1[C@@H](O)[C@@H]1CCOC1: 1.0